Distorted molecules: calculated positions (Å) and forces (eV/Å, ±0.009); atoms in the order of the SMILES, hydrogens last

N#CC[C@](N)(C#N)CCN:

Energy above the relaxed shape: 0.556 eV

atom	x (Å)	y (Å)	z (Å)	Fx (eV/Å)	Fy (eV/Å)	Fz (eV/Å)
N1	-1.811	-2.515	-2.705	2.326	0.953	4.299
C2	-1.264	-2.287	-1.653	-2.969	-1.234	-5.096
C3	-0.672	-1.962	-0.391	2.516	0.957	-0.741
C4	-0.174	-0.475	-0.388	-0.054	0.099	0.027
N5	-1.294	0.388	-0.700	-0.190	-2.331	0.942
C6	0.955	-0.307	-1.384	-3.065	-0.779	2.861
N7	1.832	-0.160	-2.080	2.606	0.476	-2.176
C8	0.338	-0.139	1.034	2.732	-0.774	-1.272
C9	1.131	1.177	1.161	-1.966	-0.030	0.970
N10	0.215	2.321	0.936	2.767	0.436	-2.201
H11	-1.360	-2.058	0.389	-1.040	-0.292	1.198
H12	0.214	-2.605	-0.253	-0.466	0.097	0.186
H13	-1.604	0.245	-1.620	-0.499	-0.114	-1.347
H14	-1.023	1.301	-0.555	0.566	2.498	0.312
H15	-0.462	-0.176	1.710	-1.273	0.045	0.859
H16	1.050	-0.966	1.305	-0.585	0.638	-0.081
H17	1.589	1.190	2.152	0.018	0.016	0.068
H18	1.914	1.228	0.453	0.725	-0.013	-0.864
H19	0.784	3.184	0.803	-0.931	-0.950	0.336
H20	-0.430	2.447	1.646	-1.218	0.304	1.719

CC(C)[C@H](O)[C@@H](O)CO:

Energy above the relaxed shape: 0.215 eV

atom	x (Å)	y (Å)	z (Å)	Fx (eV/Å)	Fy (eV/Å)	Fz (eV/Å)
C1	-1.648	-1.474	0.424	-1.125	-0.974	-0.124
C2	-0.915	-0.778	-0.684	0.766	0.723	-0.310
C3	-1.878	-0.301	-1.772	0.520	0.543	0.532
C4	-0.051	0.406	-0.149	-0.439	-0.780	-0.489
O5	0.656	0.963	-1.249	-2.148	-2.459	-1.417
C6	0.967	-0.010	0.909	0.164	1.139	-0.575
O7	1.977	-0.809	0.332	0.237	-0.271	-0.532
C8	1.623	1.232	1.559	-0.254	-1.289	0.783
O9	2.375	2.003	0.664	-0.044	0.480	-0.286
H10	-2.324	-2.259	-0.008	0.593	0.628	0.389
H11	-0.989	-1.967	1.116	0.326	-0.307	0.217
H12	-2.285	-0.822	1.022	-0.031	0.274	-0.146
H13	-0.213	-1.482	-1.140	-0.005	-0.057	0.034
H14	-1.326	0.195	-2.568	-0.129	-0.021	-0.043
H15	-2.577	0.409	-1.331	-0.101	0.118	-0.087
H16	-2.448	-1.121	-2.167	-0.198	-0.413	-0.236
H17	-0.744	1.137	0.269	-0.043	0.207	0.177
H18	1.195	1.615	-0.917	1.999	2.472	1.183
H19	0.447	-0.564	1.673	0.049	-0.287	0.427
H20	2.001	-0.631	-0.631	-0.219	0.031	0.804
H21	0.841	1.865	1.972	0.029	0.148	0.013
H22	2.247	0.854	2.391	-0.157	0.321	-0.295
H23	3.139	1.493	0.403	0.211	-0.227	-0.020

C=C/C=N/OC(=O)CC:

Energy above the relaxed shape: 0.768 eV

atom	x (Å)	y (Å)	z (Å)	Fx (eV/Å)	Fy (eV/Å)	Fz (eV/Å)
C1	3.137	2.466	-1.423	0.018	-1.303	-0.620
C2	2.147	1.875	-0.701	0.639	1.922	0.273
C3	1.469	0.679	-1.156	-1.096	0.076	2.715
N4	0.518	0.240	-0.341	1.984	0.672	-2.135
O5	0.074	-0.960	-0.904	-1.022	-0.907	0.330
C6	-0.990	-1.478	-0.225	-2.997	-2.903	-0.683
O7	-1.583	-2.502	-0.663	2.599	3.251	0.923
C8	-1.512	-0.802	1.044	1.448	1.399	-0.074
C9	-2.643	-1.609	1.680	-1.542	4.917	-0.899
H10	3.477	1.986	-2.367	-0.357	0.394	0.726
H11	3.726	3.329	-1.132	-0.442	-0.046	0.243
H12	1.822	2.390	0.251	0.199	-1.006	-1.161
H13	1.832	0.120	-2.006	-0.243	-0.057	-0.187
H14	-1.802	0.284	0.793	0.320	-1.670	0.314
H15	-0.596	-0.676	1.714	-1.281	-0.187	-0.595
H16	-2.344	-2.527	1.925	0.954	-3.564	0.998
H17	-3.014	-1.024	2.548	0.430	-0.599	-0.197
H18	-3.507	-1.617	1.003	0.388	-0.387	0.028